## Proton affinities, calculated (isolated molecules, 298.15 K, ±0.4 kcal/mol)

### CP(C)(=O)CS

ion formed,atom,proton affinity (kcal/mol)
CP(C)(=[OH+])CS,O,217.9

### C#CCC(N)S

ion formed,atom,proton affinity (kcal/mol)
C#CCC([NH3+])S,N,214.5

### O=C(F)CC(F)F

ion formed,atom,proton affinity (kcal/mol)
[OH+]=C(F)CC(F)F,O,169.9